Relaxed molecules: computed positions (Å); atoms in no particular order

atom x y z
H1 3.095 -1.066 -2.539
C2 -1.484 0.700 -0.635
C3 1.993 -0.337 -0.897
H4 4.061 -0.307 -1.275
H5 -2.138 1.553 -0.546
H6 -1.157 -1.224 0.426
F7 -1.426 -0.316 2.904
F8 -3.277 -0.377 1.809
H9 -0.040 1.632 0.743
C10 1.002 0.165 -0.424
H11 -1.471 0.209 -1.595
C12 -0.188 0.751 0.135
C13 -1.304 -0.165 0.571
F14 -2.196 1.479 1.992
C15 3.196 -0.939 -1.463
C16 -2.049 0.158 1.818
H17 3.384 -1.915 -1.020

Bonds of each atom but hydrogen, with their lengths:
C2: H5 1.079, H11 1.078, C12 1.508, C13 1.495
C3: C10 1.207, C15 1.459
F7: C16 1.339
F8: C16 1.340
C10: C3 1.207, C12 1.439
C12: C2 1.508, H9 1.081, C10 1.439, C13 1.508
C13: C2 1.495, H6 1.079, C12 1.508, C16 1.488
F14: C16 1.340
C15: H1 1.088, C3 1.459, H4 1.088, H17 1.088
C16: F7 1.339, F8 1.340, C13 1.488, F14 1.340

Triple bond: C3#C10

SMILES: CC#C[C@H]1C[C@@H]1C(F)(F)F

Atoms in the order of the SMILES: C15, C3, C10, C12, C2, C13, C16, F8, F14, F7


atom x y z
C1 -1.292 -0.358 -1.469
H2 1.374 1.374 -1.234
C3 0.301 -0.050 1.664
H4 -1.643 0.663 -1.387
C5 0.096 -0.310 2.825
O6 0.009 -0.500 -2.046
H7 1.688 1.931 0.517
C8 -0.140 -0.762 -0.659
H9 -0.053 -1.806 -0.381
C10 1.236 1.235 -0.173
H11 -0.070 -0.520 3.853
H12 -2.014 -1.100 -1.784
C13 0.511 0.203 0.273

Bonds of each atom but hydrogen, with their lengths:
C1: H4 1.083, O6 1.430, C8 1.465, H12 1.082
C3: C5 1.207, C13 1.429
C5: C3 1.207, H11 1.062
O6: C1 1.430, C8 1.419
C8: C1 1.465, O6 1.419, H9 1.084, C13 1.491
C10: H2 1.079, H7 1.079, C13 1.338
C13: C3 1.429, C8 1.491, C10 1.338

Double bond: C10=C13
Triple bond: C3#C5

SMILES: C#CC(=C)[C@H]1CO1

Atoms in the order of the SMILES: C5, C3, C13, C10, C8, C1, O6


atom x y z
H1 -1.155 -0.884 -0.391
C2 -1.760 1.236 -0.373
C3 0.489 0.327 0.085
C4 -0.786 0.120 -0.236
H5 1.588 -2.669 0.104
Br6 2.171 -0.656 2.137
H7 -1.276 2.204 -0.254
H8 2.384 -0.595 -0.313
O9 0.910 -1.994 0.025
H10 -2.569 1.144 0.352
C11 1.477 -0.765 0.263
H12 0.872 1.328 0.237
F13 -2.343 1.202 -1.636

Bonds of each atom but hydrogen, with their lengths:
C2: C4 1.488, H7 1.089, H10 1.090, F13 1.391
C3: C4 1.331, C11 1.483, H12 1.082
C4: H1 1.081, C2 1.488, C3 1.331
Br6: C11 2.001
O9: H5 0.960, C11 1.374
C11: C3 1.483, Br6 2.001, H8 1.088, O9 1.374
F13: C2 1.391

Double bond: C3=C4

SMILES: O[C@H](Br)/C=C/CF

Atoms in the order of the SMILES: O9, C11, Br6, C3, C4, C2, F13


atom x y z
H1 1.849 -1.218 -1.649
C2 0.674 -0.799 0.651
H3 -1.804 0.710 1.630
C4 -0.604 2.396 1.952
C5 0.099 -1.719 -2.806
H6 -0.954 1.241 0.207
H7 1.471 -1.503 0.866
H8 -0.877 -2.175 -2.654
H9 1.008 -2.678 -1.100
H10 -1.332 4.109 2.068
O11 -1.536 3.301 1.580
O12 0.268 2.655 2.738
H13 -0.044 -0.714 -3.195
C14 -0.834 1.072 1.277
C15 0.865 -1.674 -1.508
H16 0.732 0.102 2.518
C17 0.256 0.090 1.550
H18 0.647 -2.303 -3.542
O19 0.112 -0.894 -0.584

Bonds of each atom but hydrogen, with their lengths:
C2: H7 1.085, C17 1.332, O19 1.360
C4: O11 1.351, O12 1.202, C14 1.504
C5: H8 1.088, H13 1.087, C15 1.508, H18 1.088
O11: C4 1.351, H10 0.966
O12: C4 1.202
C14: H3 1.094, C4 1.504, H6 1.090, C17 1.492
C15: H1 1.094, C5 1.508, H9 1.093, O19 1.424
C17: C2 1.332, C14 1.492, H16 1.079
O19: C2 1.360, C15 1.424

Double bonds: C2=C17, C4=O12

SMILES: CCO/C=C\CC(=O)O

Atoms in the order of the SMILES: C5, C15, O19, C2, C17, C14, C4, O12, O11


atom x y z
H1 -0.528 -0.478 -1.969
H2 0.931 -2.024 1.279
H3 -2.840 1.451 1.127
Si4 -0.082 -1.023 1.639
H5 0.481 -0.006 2.538
H6 0.840 1.477 -1.283
O7 2.155 0.284 -0.194
C8 -1.580 0.605 0.037
C9 1.264 0.471 -1.286
H10 0.587 -1.542 -1.093
H11 -1.223 -1.681 2.295
O12 -1.924 1.223 -0.944
H13 1.773 0.304 -2.239
O14 -2.161 0.781 1.252
N15 -0.597 -0.331 0.109
H16 2.748 1.034 -0.145
C17 0.156 -0.543 -1.125

Bonds of each atom but hydrogen, with their lengths:
Si4: H2 1.469, H5 1.470, H11 1.471, N15 1.756
O7: C9 1.422, H16 0.957
C8: O12 1.209, O14 1.358, N15 1.359
C9: H6 1.092, O7 1.422, H13 1.093, C17 1.511
O12: C8 1.209
O14: H3 0.962, C8 1.358
N15: Si4 1.756, C8 1.359, C17 1.461
C17: H1 1.088, C9 1.511, H10 1.088, N15 1.461

Double bond: C8=O12

SMILES: O=C(O)N([SiH3])CCO

Atoms in the order of the SMILES: O12, C8, O14, N15, Si4, C17, C9, O7


atom x y z
C1 0.822 -0.055 0.245
H2 -0.474 1.705 0.080
H3 -3.345 0.139 -0.869
H4 2.780 0.191 1.005
H5 -2.642 1.562 -0.361
N6 -1.418 -0.022 -0.568
H7 1.749 1.723 0.911
C8 1.840 0.657 0.749
C9 0.903 -1.530 0.002
C10 -0.423 0.626 -0.087
H11 0.708 -1.754 -1.046
H12 1.884 -1.909 0.274
H13 0.142 -2.054 0.580
N14 -2.525 0.721 -0.916

Bonds of each atom but hydrogen, with their lengths:
C1: C8 1.341, C9 1.497, C10 1.457
N6: C10 1.281, N14 1.378
C8: C1 1.341, H4 1.080, H7 1.082
C9: C1 1.497, H11 1.089, H12 1.086, H13 1.090
C10: C1 1.457, H2 1.093, N6 1.281
N14: H3 1.007, H5 1.014, N6 1.378

Double bonds: C1=C8, N6=C10

SMILES: C=C(C)/C=N/N

Atoms in the order of the SMILES: C8, C1, C9, C10, N6, N14